**Calculated enthalpies of homolysis (isolated molecules, 298.15 K, some bonds left out, machine-learned potential, ±2 kJ/mol)**

CCC(O)(C[SiH3])OC:

bond: radicals formed; enthalpy of homolysis (kJ/mol)
O-H: CCC([O])(C[SiH3])OC + hydrogen atom, [H]; 445.0
C-H: [CH2]CC(O)(C[SiH3])OC + hydrogen atom, [H]; 421.7
C-O: CC[C](C[SiH3])OC + hydroxyl radical, [OH]; 418.9
C-H: C[CH]C(O)(C[SiH3])OC + hydrogen atom, [H]; 414.6
C-H: CCC(O)([CH][SiH3])OC + hydrogen atom, [H]; 410.9
C-H: [CH2]OC(O)(CC)C[SiH3] + hydrogen atom, [H]; 406.3
Si-H: CCC(O)(C[SiH2])OC + hydrogen atom, [H]; 388.0
C-C: methyl radical, [CH3] + [CH2]C(O)(C[SiH3])OC; 379.8
C-O: CC[C](O)C[SiH3] + methoxy radical, C[O]; 375.9
C-Si: [CH2]C(O)(CC)OC + [SiH3]; 367.3
C-C: ethyl radical, [CH2]C + CO[C](O)C[SiH3]; 362.8
C-C: CC[C](O)OC + [CH2][SiH3]; 359.4
C-O: CCC([O])(O)C[SiH3] + methyl radical, [CH3]; 349.2

CCC(O)(Cc1ccc(Cl)cc1)OC:

C-H: CCC(O)(Cc1c[c]c(Cl)cc1)OC + hydrogen atom, [H]; 478.6
C-H: CCC(O)(Cc1[c]cc(Cl)cc1)OC + hydrogen atom, [H]; 472.1
O-H: CCC([O])(Cc1ccc(Cl)cc1)OC + hydrogen atom, [H]; 447.7
C-C: [CH2]C(O)(CC)OC + Clc1cc[c]cc1; 443.2
C-O: CC[C](Cc1ccc(Cl)cc1)OC + hydroxyl radical, [OH]; 423.7
C-H: [CH2]CC(O)(Cc1ccc(Cl)cc1)OC + hydrogen atom, [H]; 422.1
C-H: C[CH]C(O)(Cc1ccc(Cl)cc1)OC + hydrogen atom, [H]; 415.0
C-H: [CH2]OC(O)(CC)Cc1ccc(Cl)cc1 + hydrogen atom, [H]; 407.7
C-Cl: CCC(O)(Cc1cc[c]cc1)OC + chlorine atom, [Cl]; 406.5
C-H: CCC(O)([CH]c1ccc(Cl)cc1)OC + hydrogen atom, [H]; 380.5
C-C: methyl radical, [CH3] + [CH2]C(O)(Cc1ccc(Cl)cc1)OC; 380.3
C-O: CC[C](O)Cc1ccc(Cl)cc1 + methoxy radical, C[O]; 378.5
C-C: ethyl radical, [CH2]C + CO[C](O)Cc1ccc(Cl)cc1; 372.9
C-O: CCC([O])(O)Cc1ccc(Cl)cc1 + methyl radical, [CH3]; 350.5
C-C: CC[C](O)OC + [CH2]c1ccc(Cl)cc1; 321.6

CCCC(O)(Br)OC:

C-H: [CH2]CCC(O)(Br)OC + hydrogen atom, [H]; 425.2
C-H: C[CH]CC(O)(Br)OC + hydrogen atom, [H]; 414.3
C-O: CCC[C](Br)OC + hydroxyl radical, [OH]; 412.7
C-H: [CH2]OC(O)(Br)CCC + hydrogen atom, [H]; 411.4
C-O: CCC[C](O)Br + methoxy radical, C[O]; 376.8
C-C: methyl radical, [CH3] + [CH2]CC(O)(Br)OC; 375.9
C-C: [CH2]CC + CO[C](O)Br; 366.5
C-Br: CCC[C](O)OC + bromine atom, [Br]; 296.5

CCCC(O)(CN)OC:

C-O: CCC[C](CN)OC + hydroxyl radical, [OH]; 433.1
N-H: CCCC(O)(C[NH])OC + hydrogen atom, [H]; 430.4
C-H: [CH2]CCC(O)(CN)OC + hydrogen atom, [H]; 424.5
C-H: CC[CH]C(O)(CN)OC + hydrogen atom, [H]; 414.6
C-H: C[CH]CC(O)(CN)OC + hydrogen atom, [H]; 410.7
C-H: [CH2]OC(O)(CN)CCC + hydrogen atom, [H]; 400.8
C-H: CCCC(O)([CH]N)OC + hydrogen atom, [H]; 397.1
C-N: [CH2]C(O)(CCC)OC + amino radical, [NH2]; 376.1
C-O: CCC[C](O)CN + methoxy radical, C[O]; 373.3
C-C: ethyl radical, [CH2]C + [CH2]C(O)(CN)OC; 372.2
C-C: methyl radical, [CH3] + [CH2]CC(O)(CN)OC; 368.9
C-C: [CH2]CC + CO[C](O)CN; 365.5
C-O: CCCC([O])(O)CN + methyl radical, [CH3]; 355.0
C-C: CCC[C](O)OC + [CH2]N; 350.1

CCCC(O)(S)OC:

C-H: [CH2]CCC(O)(S)OC + hydrogen atom, [H]; 424.4
C-H: C[CH]CC(O)(S)OC + hydrogen atom, [H]; 412.9
C-H: [CH2]OC(O)(S)CCC + hydrogen atom, [H]; 410.7
C-H: CC[CH]C(O)(S)OC + hydrogen atom, [H]; 410.3
C-O: CCC[C](S)OC + hydroxyl radical, [OH]; 399.0
C-C: ethyl radical, [CH2]C + [CH2]C(O)(S)OC; 374.8
C-C: methyl radical, [CH3] + [CH2]CC(O)(S)OC; 374.6
S-H: CCCC(O)([S])OC + hydrogen atom, [H]; 372.1
C-C: [CH2]CC + CO[C](O)S; 357.7
C-O: CCC[C](O)S + methoxy radical, C[O]; 356.7
C-S: CCC[C](O)OC + sulfanyl radical, [SH]; 299.1

CCCC(O)([SiH3])OC:

C-H: [CH2]CCC(O)([SiH3])OC + hydrogen atom, [H]; 425.6
C-H: C[CH]CC(O)([SiH3])OC + hydrogen atom, [H]; 410.9
C-H: CC[CH]C(O)([SiH3])OC + hydrogen atom, [H]; 410.2
C-H: [CH2]OC(O)([SiH3])CCC + hydrogen atom, [H]; 407.4
O-H: CCCC([O])([SiH3])OC + hydrogen atom, [H]; 386.3
Si-H: CCCC(O)([SiH2])OC + hydrogen atom, [H]; 386.2
C-O: CCC[C]([SiH3])OC + hydroxyl radical, [OH]; 377.2
C-C: methyl radical, [CH3] + [CH2]CC(O)([SiH3])OC; 372.6
C-C: ethyl radical, [CH2]C + [CH2]C(O)([SiH3])OC; 368.5
C-C: [CH2]CC + CO[C](O)[SiH3]; 345.6
C-O: CCC[C](O)[SiH3] + methoxy radical, C[O]; 338.9
C-Si: CCC[C](O)OC + [SiH3]; 314.6

COC(=O)C(C)(O)OC:

O-H: COC(=O)C(C)([O])OC + hydrogen atom, [H]; 456.1
C-H: [CH2]C(O)(OC)C(=O)OC + hydrogen atom, [H]; 434.0
C-O: methoxy radical, C[O] + COC(C)(O)[C]=O; 424.9
C-H: [CH2]OC(=O)C(C)(O)OC + hydrogen atom, [H]; 418.1
C-H: [CH2]OC(C)(O)C(=O)OC + hydrogen atom, [H]; 406.1
C-O: CO[C](C)C(=O)OC + hydroxyl radical, [OH]; 380.7
C-C: CO[C]=O + CO[C](C)O; 370.7
C-O: COC(=O)C(C)([O])O + methyl radical, [CH3]; 356.7
C-C: CO[C](O)C(=O)OC + methyl radical, [CH3]; 328.8
C-O: COC(=O)[C](C)O + methoxy radical, C[O]; 313.2

COC(=O)C(O)(Cc1ccco1)OC:

C-H: COC(=O)C(O)(Cc1c[c]co1)OC + hydrogen atom, [H]; 501.5
C-H: COC(=O)C(O)(Cc1[c]cco1)OC + hydrogen atom, [H]; 500.5
C-H: COC(=O)C(O)(Cc1cc[c]o1)OC + hydrogen atom, [H]; 498.1
C-C: [CH2]C(O)(OC)C(=O)OC + [c]1ccco1; 476.5
O-H: COC(=O)C([O])(Cc1ccco1)OC + hydrogen atom, [H]; 453.4
C-O: methoxy radical, C[O] + COC(O)([C]=O)Cc1ccco1; 424.3
C-H: [CH2]OC(=O)C(O)(Cc1ccco1)OC + hydrogen atom, [H]; 416.4
C-H: [CH2]OC(O)(Cc1ccco1)C(=O)OC + hydrogen atom, [H]; 407.2
C-O: CO[C](Cc1ccco1)C(=O)OC + hydroxyl radical, [OH]; 385.0
C-O: methyl radical, [CH3] + COC(O)(Cc1ccco1)C([O])=O; 375.9
C-C: CO[C]=O + CO[C](O)Cc1ccco1; 374.2
C-H: COC(=O)C(O)([CH]c1ccco1)OC + hydrogen atom, [H]; 364.0
C-O: COC(=O)C([O])(O)Cc1ccco1 + methyl radical, [CH3]; 353.2
C-O: COC(=O)[C](O)Cc1ccco1 + methoxy radical, C[O]; 321.0
C-C: CO[C](O)C(=O)OC + [CH2]c1ccco1; 262.8